# Proton affinities, computed (isolated molecules, 298.15 K, machine-learned potential, ±0.03 eV)

## COCC(=O)Nc1cccc(NC(C)=O)c1

ion formed: atom, proton affinity (eV)
COCC(=O)Nc1cccc(NC(C)=[OH+])c1: O, 9.554
COCC(=[OH+])Nc1cccc(NC(C)=O)c1: O, 9.527

## COCC(=O)Nc1cccc(OC(C)=O)c1

COCC(=[OH+])Nc1cccc(OC(C)=O)c1: O, 9.452
COCC(=O)Nc1cccc(OC(C)=[OH+])c1: O, 9.123
COCC(=O)Nc1cccc([OH+]C(C)=O)c1: O, 8.078

## COCC(=O)Nc1cccc(S(C)(=O)=O)c1

COCC(=[OH+])Nc1cccc(S(C)(=O)=O)c1: O, 9.019
COCC(=O)Nc1cccc(S(C)(=O)=[OH+])c1: O, 8.826

## COCC(=O)Nc1cccc(SC)c1

COCC(=[OH+])Nc1cccc(SC)c1: O, 9.377
COCC(=O)Nc1cccc([SH+]C)c1: S, 8.955

## COCC(=O)Nc1ccccc1

COCC(=[OH+])Nc1ccccc1: O, 9.252

## COc1cccc(NC(=O)CBr)c1

COc1cccc(NC(=[OH+])CBr)c1: O, 9.014
C[OH+]c1cccc(NC(=O)CBr)c1: O, 8.224